## Bond dissociation enthalpies, calculated (isolated molecules, 298.15 K, ±0.5 kcal/mol)

### c1cc2ncncc2nn1

bond  radicals formed                         bond dissociation enthalpy (kcal/mol)
C-H   [c]1cnnc2cncnc12 + hydrogen atom ([H])  113.9
C-H   [c]1cc2ncncc2nn1 + hydrogen atom ([H])  110.9
C-H   [c]1ncc2nnccc2n1 + hydrogen atom ([H])  109.4
C-H   [c]1ncnc2ccnnc12 + hydrogen atom ([H])  107.6

### c1cc2ncoc2cn1

bond  radicals formed                        bond dissociation enthalpy (kcal/mol)
C-H   [c]1nc2ccncc2o1 + hydrogen atom ([H])  118.5
C-H   [c]1cncc2ocnc12 + hydrogen atom ([H])  115.2
C-H   [c]1cc2ncoc2cn1 + hydrogen atom ([H])  108.4
C-H   [c]1nccc2ncoc12 + hydrogen atom ([H])  107.7

### c1cc2nnc3c(c2cn1)CCC3

bond  radicals formed                                bond dissociation enthalpy (kcal/mol)
C-H   [c]1cncc2c3c(nnc12)CCC3 + hydrogen atom ([H])  115.6
C-H   [c]1cc2nnc3c(c2cn1)CCC3 + hydrogen atom ([H])  109.4
C-H   [c]1nccc2nnc3c(c12)CCC3 + hydrogen atom ([H])  105.7
C-H   [CH]1Cc2nnc3ccncc3c2C1 + hydrogen atom ([H])   97.2
C-H   [CH]1CCc2c1nnc1ccncc21 + hydrogen atom ([H])   88.0
C-H   [CH]1CCc2nnc3ccncc3c21 + hydrogen atom ([H])   83.9

### c1cc2nnsc2c(CCC2CCCCSC2)n1

bond  radicals formed                                      bond dissociation enthalpy (kcal/mol)
C-H   [c]1cnc(CCC2CCCCSC2)c2snnc12 + hydrogen atom ([H])   115.7
C-H   [c]1cc2nnsc2c(CCC2CCCCSC2)n1 + hydrogen atom ([H])   109.1
C-C   [c]1nccc2nnsc12 + [CH2]CC1CCCCSC1                    101.6
C-H   [CH](Cc1nccc2nnsc12)C1CCCCSC1 + hydrogen atom ([H])  98.6
C-H   [CH]1CCC(CCc2nccc3nnsc23)CSC1 + hydrogen atom ([H])  97.5
C-H   [CH]1CCSCC(CCc2nccc3nnsc23)C1 + hydrogen atom ([H])  96.9
C-H   [CH]1CCCSCC1CCc1nccc2nnsc12 + hydrogen atom ([H])    96.8
C-H   c1cc2nnsc2c(CC[C]2CCCCSC2)n1 + hydrogen atom ([H])   94.4
C-H   [CH]1CCCC(CCc2nccc3nnsc23)CS1 + hydrogen atom ([H])  93.8
C-H   [CH]1SCCCCC1CCc1nccc2nnsc12 + hydrogen atom ([H])    92.7
C-C   [CH2]Cc1nccc2nnsc12 + [CH]1CCCCSC1                   86.8
C-H   [CH](CC1CCCCSC1)c1nccc2nnsc12 + hydrogen atom ([H])  86.6
C-C   [CH2]c1nccc2nnsc12 + [CH2]C1CCCCSC1                  79.7